Bond strengths, calculated (isolated molecules, 298.15 K, some bonds left out, ±1.8 kJ/mol)

COC1CNCN1:

bond,radicals formed,bond dissociation enthalpy (kJ/mol)
C-H,[CH2]OC1CNCN1 + hydrogen atom ([H]),405.0
N-H,COC1CNC[N]1 + hydrogen atom ([H]),401.6
C-H,CO[C]1CNCN1 + hydrogen atom ([H]),398.4
C-H,COC1[CH]NCN1 + hydrogen atom ([H]),387.9
C-H,COC1CN[CH]N1 + hydrogen atom ([H]),387.2
N-H,COC1C[N]CN1 + hydrogen atom ([H]),386.6
C-O,methoxy radical (C[O]) + [CH]1CNCN1,357.8
C-O,methyl radical ([CH3]) + [O]C1CNCN1,345.8

COC1CNCNC1:

bond,radicals formed,bond dissociation enthalpy (kJ/mol)
C-H,CO[C]1CNCNC1 + hydrogen atom ([H]),401.6
N-H,COC1C[N]CNC1 + hydrogen atom ([H]),400.7
C-H,[CH2]OC1CNCNC1 + hydrogen atom ([H]),399.1
C-H,COC1CN[CH]NC1 + hydrogen atom ([H]),388.9
C-H,COC1[CH]NCNC1 + hydrogen atom ([H]),380.3
C-O,methoxy radical (C[O]) + [CH]1CNCNC1,364.4
C-O,methyl radical ([CH3]) + [O]C1CNCNC1,330.1

COC1CNNC1:

bond,radicals formed,bond dissociation enthalpy (kJ/mol)
C-H,[CH2]OC1CNNC1 + hydrogen atom ([H]),405.4
C-H,CO[C]1CNNC1 + hydrogen atom ([H]),392.6
C-H,COC1[CH]NNC1 + hydrogen atom ([H]),379.1
C-O,methoxy radical (C[O]) + [CH]1CNNC1,345.1
C-O,methyl radical ([CH3]) + [O]C1CNNC1,331.8
N-H,COC1C[N]NC1 + hydrogen atom ([H]),316.0

COC1COC1:

bond,radicals formed,bond dissociation enthalpy (kJ/mol)
C-H,CO[C]1COC1 + hydrogen atom ([H]),408.1
C-H,[CH2]OC1COC1 + hydrogen atom ([H]),403.6
C-H,COC1[CH]OC1 + hydrogen atom ([H]),401.4
C-O,methoxy radical (C[O]) + [CH]1COC1,370.8
C-O,methyl radical ([CH3]) + [O]C1COC1,347.7

COC1COCS1:

bond,radicals formed,bond dissociation enthalpy (kJ/mol)
C-H,[CH2]OC1COCS1 + hydrogen atom ([H]),408.1
C-H,COC1[CH]OCS1 + hydrogen atom ([H]),396.0
C-H,CO[C]1COCS1 + hydrogen atom ([H]),393.5
C-H,COC1CO[CH]S1 + hydrogen atom ([H]),381.2
C-O,methyl radical ([CH3]) + [O]C1COCS1,343.8
C-O,methoxy radical (C[O]) + [CH]1COCS1,337.7

COC1NCCN1:

bond,radicals formed,bond dissociation enthalpy (kJ/mol)
C-H,[CH2]OC1NCCN1 + hydrogen atom ([H]),404.2
N-H,COC1[N]CCN1 + hydrogen atom ([H]),399.3
C-H,CO[C]1NCCN1 + hydrogen atom ([H]),396.2
C-H,COC1N[CH]CN1 + hydrogen atom ([H]),385.4
C-O,methoxy radical (C[O]) + [CH]1NCCN1,368.2
C-O,methyl radical ([CH3]) + [O]C1NCCN1,346.6

COC1NCSCC1N:

bond,radicals formed,bond dissociation enthalpy (kJ/mol)
N-H,COC1NCSCC1[NH] + hydrogen atom ([H]),423.2
C-H,[CH2]OC1NCSCC1N + hydrogen atom ([H]),408.1
N-H,COC1[N]CSCC1N + hydrogen atom ([H]),403.4
C-H,CO[C]1NCSCC1N + hydrogen atom ([H]),402.4
C-H,COC1NCS[CH]C1N + hydrogen atom ([H]),392.9
C-H,COC1NCSC[C]1N + hydrogen atom ([H]),383.3
C-H,COC1N[CH]SCC1N + hydrogen atom ([H]),382.4
C-N,COC1[CH]CSCN1 + amino radical ([NH2]),369.2